Geometry, computed (gas phase, Å, at the energy minimum):

20
C7H10O2S
H 4.2737 -0.2628 -0.8054
C -2.2297 0.0592 1.7097
H 1.5262 -2.0172 -0.3607
O -0.2130 2.4362 -0.2584
S 3.7880 -1.5039 -0.9226
H -0.4131 -0.1002 -2.1165
C 1.7137 0.0291 0.0640
H 2.3430 0.9107 0.0771
C -0.3366 1.2500 -0.4603
H -3.1866 -0.1221 2.1716
C 2.1719 -1.1495 -0.3571
H -2.0027 -1.9766 1.1804
O -0.3793 -0.9812 0.5521
C 0.3023 0.2553 0.5190
C -1.5889 -0.9789 1.1731
H -1.2293 1.4715 -2.3742
C -1.0270 0.6771 -1.6634
H -1.8484 1.0683 1.7135
H -1.9630 0.2143 -1.3505
H 0.2989 0.7209 1.5084

Structure: C=CO[C@@H](/C=C/S)C(C)=O